Tautomeric equilibria (calculated, isolated molecules, 298.15 K, ±0.3 to 0.7 kcal/mol)

| tautomer A | tautomer B | ΔH (A to B) (kcal/mol) | ΔG (A to B) (kcal/mol) | B at equilibrium (%) |
| --- | --- | --- | --- | --- |
| C#CCC#CO | C#CCC=C=O | -30.9 | -29.8 | >99 |
| C=C(O)NCNC(=O)c1cccc(C2CC2)c1 | CC(=O)NCNC(=O)c1cccc(C2CC2)c1 | -25.8 | -27.3 | >99 |
| CC(O)=NCN=C(O)c1cccc(C2CC2)c1 | CC(=O)NCNC(=O)c1cccc(C2CC2)c1 | -26.3 | -26.9 | >99 |
| CC(=O)NCN=C(O)c1cccc(C2CC2)c1 | CC(=O)NCNC(=O)c1cccc(C2CC2)c1 | -18.1 | -18.0 | >99 |
| CC(O)=NCNC(=O)c1cccc(C2CC2)c1 | CC(=O)NCNC(=O)c1cccc(C2CC2)c1 | -12.6 | -13.7 | >99 |
| C=C(O)CSCC(F)(F)F | CC(=O)CSCC(F)(F)F | -10.3 | -11.1 | >99 |
| CC(O)=CSCC(F)(F)F | CC(=O)CSCC(F)(F)F | -5.8 | -6.2 | >99 |
| OC(O)=CC(O)CC(F)(F)F | O=C(O)CC(O)CC(F)(F)F | -23.3 | -23.3 | >99 |